Conformers, computed (gas phase, atoms numbered as in the SMILES, hydrogens last, ±0.1 kcal/mol)

C=C(S)/C=C\COC:

conformer  shape                                                                      energy above the lowest (kcal/mol)
1          C1-C2-S3-H11 149°; C1-C2-C4-C5 -46°; C4-C5-C6-O7 -144°; C5-C6-O7-C8 -178°  0.00
2          C1-C2-S3-H11 -150°; C1-C2-C4-C5 50°; C4-C5-C6-O7 137°; C5-C6-O7-C8 -72°    0.10
3          C1-C2-S3-H11 148°; C1-C2-C4-C5 -48°; C4-C5-C6-O7 95°; C5-C6-O7-C8 178°     0.16
4          C1-C2-S3-H11 9°; C1-C2-C4-C5 50°; C4-C5-C6-O7 135°; C5-C6-O7-C8 -71°       0.72
5          C1-C2-S3-H11 10°; C1-C2-C4-C5 44°; C4-C5-C6-O7 146°; C5-C6-O7-C8 178°      0.76

18
C=C(S)/C=C\COC conformer 1, 0.00 kcal/mol
C -0.2634 1.6986 -1.7176
C 0.7331 1.8692 -0.8396
S 1.0994 3.5002 -0.2587
C 1.6163 0.7940 -0.3736
C 1.2115 -0.4157 0.0324
C -0.1943 -0.9068 0.1094
O -0.2954 -1.7371 1.2474
C -1.5915 -2.2731 1.3735
H -0.4138 0.7378 -2.1883
H -0.9096 2.5160 -2.0035
H 1.5212 3.1338 0.9564
H 2.6723 1.0309 -0.3314
H 1.9558 -1.1289 0.3643
H -0.9019 -0.0727 0.1713
H -0.4495 -1.4865 -0.7892
H -2.3391 -1.4805 1.4726
H -1.8489 -2.8902 0.5068
H -1.6022 -2.8890 2.2677

18
C=C(S)/C=C\COC conformer 2, 0.10 kcal/mol
C 1.2051 2.1319 0.4965
C 0.9058 1.0895 1.2811
S 2.1450 0.4441 2.3675
C -0.4278 0.4821 1.3744
C -1.1807 0.1104 0.3309
C -0.8228 0.1977 -1.1218
O -1.2016 -0.9748 -1.8173
C -0.3833 -2.0745 -1.4817
H 0.4280 2.6247 -0.0699
H 2.2094 2.5262 0.4408
H 1.7145 -0.8222 2.3528
H -0.7979 0.3056 2.3775
H -2.1511 -0.3314 0.5288
H -1.3728 1.0100 -1.5976
H 0.2469 0.3915 -1.2489
H 0.6675 -1.8596 -1.7003
H -0.4725 -2.3383 -0.4247
H -0.7119 -2.9131 -2.0881

18
C=C(S)/C=C\COC conformer 3, 0.16 kcal/mol
C -0.8746 1.8048 0.1168
C -0.2984 1.4904 1.2838
S -0.9932 2.1090 2.7905
C 0.9552 0.7339 1.3994
C 1.2337 -0.4036 0.7493
C 0.3018 -1.1103 -0.1794
O 0.5782 -0.7075 -1.5112
C -0.2523 -1.3885 -2.4243
H -1.8076 2.3490 0.0833
H -0.3912 1.5340 -0.8115
H -0.6482 1.0674 3.5555
H 1.6880 1.1350 2.0896
H 2.2066 -0.8532 0.9005
H -0.7385 -0.8767 0.0698
H 0.4403 -2.1943 -0.0946
H -0.0949 -2.4701 -2.3697
H 0.0037 -1.0392 -3.4200
H -1.3087 -1.1801 -2.2276

18
C=C(S)/C=C\COC conformer 4, 0.72 kcal/mol
C -1.2706 1.4595 1.3834
C -0.5456 0.3782 1.6938
S 0.6512 0.3270 2.9928
C -0.6659 -0.9134 0.9987
C -0.6429 -1.0830 -0.3289
C -0.4377 -0.0289 -1.3742
O 0.4730 -0.4613 -2.3669
C 1.7939 -0.5335 -1.8722
H -2.0243 1.3960 0.6122
H -1.1517 2.3996 1.9023
H 0.3557 1.5166 3.5279
H -0.7568 -1.7866 1.6349
H -0.7471 -2.0893 -0.7195
H -0.0958 0.9067 -0.9214
H -1.3721 0.1692 -1.9001
H 2.4315 -0.8128 -2.7053
H 1.8891 -1.2793 -1.0792
H 2.1160 0.4354 -1.4782

C=C(S)/C=C\N:

conformer  shape                                                  energy above the lowest (kcal/mol)
1          C1-C2-S3-H9 -151°; C1-C2-C4-C5 38°; C4-C5-N6-H12 152°  0.00
2          C1-C2-S3-H9 13°; C1-C2-C4-C5 37°; C4-C5-N6-H12 153°    0.46
3          C1-C2-S3-H9 152°; C1-C2-C4-C5 -49°; C4-C5-N6-H12 159°  1.33
4          C1-C2-S3-H9 -18°; C1-C2-C4-C5 148°; C4-C5-N6-H12 157°  1.40
5          C1-C2-S3-H9 -11°; C1-C2-C4-C5 -48°; C4-C5-N6-H12 160°  1.88

13
C=C(S)/C=C\N conformer 1, 0.00 kcal/mol
C -0.7871 -0.3683 -1.5064
C 0.2042 -0.8087 -0.7137
S 0.6639 -2.5165 -0.8252
C 0.9814 0.0167 0.2061
C 0.4789 1.0222 0.9485
N -0.8111 1.5136 0.9202
H -0.9916 0.6895 -1.5907
H -1.3549 -1.0492 -2.1234
H 1.0751 -2.6446 0.4408
H 2.0239 -0.2313 0.3410
H 1.1381 1.5464 1.6270
H -1.1266 1.9246 1.7812
H -1.4941 0.9055 0.4945

13
C=C(S)/C=C\N conformer 2, 0.46 kcal/mol
C 1.0496 -0.7417 0.8930
C 0.9911 0.1920 -0.0706
S 2.2085 1.4629 -0.2552
C -0.0694 0.3041 -1.0711
C -1.3753 0.0685 -0.8436
N -1.9479 -0.3911 0.3257
H 0.3331 -1.5505 0.9092
H 1.8395 -0.7509 1.6293
H 3.1179 0.9389 0.5737
H 0.2084 0.6550 -2.0543
H -2.0769 0.2121 -1.6540
H -2.9019 -0.1088 0.4665
H -1.3769 -0.2904 1.1513

13
C=C(S)/C=C\N conformer 3, 1.33 kcal/mol
C 1.0175 -0.7883 -1.2131
C -0.2615 -0.6868 -0.8231
S -1.3508 -2.0432 -1.1547
C -0.8556 0.4959 -0.1939
C -0.3200 1.1504 0.8528
N 0.8207 0.8133 1.5470
H 1.4116 -1.7054 -1.6256
H 1.6706 0.0721 -1.1611
H -2.1704 -1.8312 -0.1195
H -1.8226 0.8202 -0.5497
H -0.8558 1.9940 1.2665
H 1.2677 1.5432 2.0678
H 1.4486 0.1658 1.1066

13
C=C(S)/C=C\N conformer 4, 1.40 kcal/mol
C 0.5811 0.1427 2.1011
C 0.5279 0.0050 0.7688
S 1.7555 0.7330 -0.2894
C -0.4799 -0.8238 0.1067
C -1.0502 -0.6455 -1.1020
N -0.9013 0.4044 -1.9803
H 1.3604 0.7076 2.5911
H -0.1759 -0.3212 2.7173
H 2.2243 1.6124 0.6012
H -0.8416 -1.6613 0.6858
H -1.7860 -1.3727 -1.4182
H -1.1001 0.2040 -2.9431
H -0.1143 1.0153 -1.8389

C=C(S)/C=C/N(C)C:

conformer  shape                                                   energy above the lowest (kcal/mol)
1          C1-C2-S3-H11 135°; C1-C2-C4-C5 172°; C4-C5-N6-C7 8°     0.00
2          C1-C2-S3-H11 2°; C1-C2-C4-C5 -178°; C4-C5-N6-C7 150°    0.20
3          C1-C2-S3-H11 16°; C1-C2-C4-C5 37°; C4-C5-N6-C7 -7°      1.80
4          C1-C2-S3-H11 147°; C1-C2-C4-C5 -43°; C4-C5-N6-C7 -153°  2.01
5          C1-C2-S3-H11 14°; C1-C2-C4-C5 41°; C4-C5-N6-C7 11°      2.56

19
C=C(S)/C=C/N(C)C conformer 1, 0.00 kcal/mol
C 2.4543 -1.7134 1.6429
C 2.0260 -0.7203 0.8452
S 3.1871 0.5636 0.4541
C 0.6513 -0.6346 0.3780
C 0.1344 0.4195 -0.2870
N -1.1279 0.5108 -0.8266
C -2.0654 -0.5434 -0.5200
C -1.7061 1.8387 -0.8770
H 3.4853 -1.7812 1.9535
H 1.7597 -2.4642 1.9951
H 2.9222 0.6254 -0.8574
H 0.0383 -1.4989 0.5984
H 0.7461 1.2972 -0.4532
H -2.3109 -0.5819 0.5488
H -2.9805 -0.3763 -1.0832
H -1.6503 -1.5056 -0.8139
H -0.9426 2.5540 -1.1750
H -2.5065 1.8599 -1.6142
H -2.1144 2.1508 0.0913

19
C=C(S)/C=C/N(C)C conformer 2, 0.20 kcal/mol
C 1.4149 0.9308 2.8562
C 0.4157 0.3899 2.1395
S -0.9971 -0.3537 2.9060
C 0.4339 0.3723 0.6859
C -0.5596 -0.1264 -0.0785
N -0.6380 -0.0836 -1.4511
C -1.3489 -1.1739 -2.0878
C 0.5213 0.3874 -2.1708
H 2.2569 1.3783 2.3469
H 1.4135 0.9386 3.9356
H -0.6292 -0.0778 4.1598
H 1.3140 0.8079 0.2327
H -1.4252 -0.5827 0.3876
H -0.7431 -2.0855 -2.1511
H -1.6381 -0.8788 -3.0947
H -2.2502 -1.3978 -1.5213
H 0.2774 0.4536 -3.2285
H 0.7964 1.3795 -1.8183
H 1.3854 -0.2780 -2.0481

19
C=C(S)/C=C/N(C)C conformer 3, 1.80 kcal/mol
C 0.9297 -2.5961 -1.0984
C -0.2730 -2.0631 -0.8380
S -1.7839 -2.7306 -1.4760
C -0.4943 -0.8660 -0.0279
C 0.3565 0.1797 -0.0747
N 0.3290 1.2987 0.7216
C -0.7955 1.4532 1.6136
C 0.8054 2.5283 0.1209
H 1.8091 -2.2004 -0.6112
H 1.0519 -3.4289 -1.7750
H -1.2970 -3.9238 -1.8323
H -1.3775 -0.8423 0.5957
H 1.1751 0.1616 -0.7852
H -1.7381 1.5967 1.0708
H -0.6249 2.3164 2.2526
H -0.8901 0.5690 2.2408
H 1.0589 3.2406 0.9038
H 1.7003 2.3218 -0.4623
H 0.0587 2.9851 -0.5388

19
C=C(S)/C=C/N(C)C conformer 4, 2.01 kcal/mol
C 0.7093 -2.9346 -0.1783
C 0.9270 -1.8969 -0.9990
S 1.6140 -2.2215 -2.6006
C 0.7038 -0.4943 -0.6470
C -0.4013 -0.1096 0.0233
N -0.7579 1.1756 0.3605
C -1.5885 1.3226 1.5384
C 0.2361 2.2076 0.1824
H 0.4451 -2.7610 0.8551
H 0.8122 -3.9540 -0.5198
H 0.9711 -1.2411 -3.2451
H 1.4346 0.2251 -0.9895
H -1.1320 -0.8584 0.3048
H -2.3560 0.5521 1.5375
H -1.0133 1.2401 2.4684
H -2.0768 2.2950 1.5194
H 1.1177 2.0472 0.8155
H 0.5602 2.2361 -0.8562
H -0.2053 3.1700 0.4300

C=C([SiH3])/C=C/C#N:

conformer  shape              energy above the lowest (kcal/mol)
1          C1-C2-C4-C5 -180°  0.00
2          C1-C2-C4-C5 -42°   2.62

14
C=C([SiH3])/C=C/C#N conformer 1, 0.00 kcal/mol
C 0.9981 -0.6905 1.7404
C 0.3486 -0.0905 0.7250
Si -0.1814 1.6949 0.8984
C 0.0803 -0.8621 -0.4832
C -0.5570 -0.3801 -1.5647
C -0.7897 -1.1866 -2.7186
N -0.9847 -1.8322 -3.6612
H 1.3185 -1.7241 1.6706
H 1.2244 -0.1684 2.6596
H -1.6467 1.8118 0.7668
H 0.4421 2.5213 -0.1535
H 0.2469 2.1605 2.2286
H 0.4222 -1.8917 -0.4977
H -0.9215 0.6376 -1.6104

14
C=C([SiH3])/C=C/C#N conformer 2, 2.62 kcal/mol
C 1.6491 -0.6250 0.1834
C 0.5261 0.0785 0.4003
Si 0.5668 1.6262 1.4481
C -0.7578 -0.3669 -0.1585
C -0.8992 -0.8424 -1.4057
C -2.1634 -1.2805 -1.9052
N -3.1819 -1.6415 -2.3238
H 1.6352 -1.5570 -0.3702
H 2.6029 -0.2983 0.5744
H 1.9413 1.8128 1.9455
H -0.3710 1.4757 2.5781
H 0.1521 2.7972 0.6528
H -1.6410 -0.2800 0.4649
H -0.0593 -0.8989 -2.0843

C=C([SiH3])/C=C/C(C)(C)C:

conformer  shape                              energy above the lowest (kcal/mol)
1          C1-C2-C4-C5 180°; C4-C5-C6-C7 0°   0.00
2          C1-C2-C4-C5 44°; C4-C5-C6-C7 123°  2.82

C=C([SiH3])/C=C\C(C)(C)C:

conformer  shape                               energy above the lowest (kcal/mol)
1          C1-C2-C4-C5 74°; C4-C5-C6-C7 22°    0.00
2          C1-C2-C4-C5 79°; C4-C5-C6-C7 -111°  0.01